**Calculated reaction energies (gas phase, 298.15 K, ±0.8 kcal/mol)**

reaction                                                                                               heat of reaction (kcal/mol)  Gibbs energy of reaction (kcal/mol)
CCCC(=O)ON=Cc1ccc(C)cc1 + chlorine, ClCl → Cc1ccc(C=NOC(=O)CCCCl)cc1 + hydrogen chloride, Cl           -28.7                        -27.8
CCCC(=O)ON=Cc1ccc(C)cc1 + chlorine, ClCl → Cc1ccc(C=NOC(=O)CC(C)Cl)cc1 + hydrogen chloride, Cl         -31.0                        -30.0
CCCC(=O)ON=Cc1ccc(C)cc1 + nitric acid, O[N+](=O)[O-] → CCCC(=O)ON=Cc1ccc(C)cc1[N+](=O)[O-] + water, O  -26.0                        -24.7
CCCC(=O)ON=Cc1ccc(C)cc1 + hydrogen, [H][H] → CCCC(=O)ONCc1ccc(C)cc1                                    -17.1                        -7.8
CN(C)C=NOC(=O)CC1CO1 + chlorine, ClCl → CN(C=NOC(=O)CC1CO1)CCl + hydrogen chloride, Cl                 -31.2                        -30.5
CN(C)C=NOC(=O)CC1CO1 + hydrogen, [H][H] → CN(C)CNOC(=O)CC1CO1                                          -12.8                        -3.2
CN(C)C=NOC(=O)CC1CO1 + chlorine, ClCl → CN(C)C=NOC(=O)CC1(Cl)CO1 + hydrogen chloride, Cl               -31.1                        -29.8
CN(C)C=NOC(=O)CC1CO1 + water, O → CN(C)C=NOC(=O)CC(O)CO                                                -25.8                        -14.6